## Computed reaction energies (gas phase, 298.15 K, machine-learned potential, ±3 kJ/mol)

| reaction | type | reaction enthalpy (kJ/mol) |
| --- | --- | --- |
| CC(C)c1cc(Br)oc1S(C)(=O)=O + O[N+](=O)[O-] -> CC(C)c1c(S(C)(=O)=O)oc(Br)c1[N+](=O)[O-] + O | nitration of the aromatic ring with nitric acid | -85 |
| CC(C)c1cc(Br)oc1S(C)(=O)=O + ClCl -> CC(C)(Cl)c1cc(Br)oc1S(C)(=O)=O + Cl | chlorination of a saturated carbon | -120 |
| CC(C)c1cc(Br)oc1S(C)(=O)=O + Cl -> CC(C)c1cc(Cl)oc1S(C)(=O)=O + Br | exchange of bromine for chlorine | 3 |
| CC(C)c1cc(Br)oc1S(C)(=O)=O + C -> CC + CCc1cc(Br)oc1S(C)(=O)=O | exchange of groups with methane | 18 |
| CC(C)c1cc(Br)oc1S(C)(=O)=O + ClCl -> CC(C)c1c(S(C)(=O)=O)oc(Br)c1Cl + Cl | chlorination of the aromatic ring | -104 |
| CC(C)c1cc(Br)oc1S(C)(=O)=O + ClCl -> CC(CCl)c1cc(Br)oc1S(C)(=O)=O + Cl | chlorination of a saturated carbon | -122 |
| CC(C)c1cc(Br)oc1S(C)(=O)=O + C -> CCC + Cc1cc(Br)oc1S(C)(=O)=O | exchange of groups with methane | 17 |
| CC(C)c1cc(C#N)oc1C#N + O -> CC(C)c1cc(C#N)oc1C(N)=O | addition of water to the C≡N bond | -96 |
| CC(C)c1cc(C#N)oc1C#N + ClCl -> CC(C)c1c(C#N)oc(C#N)c1Cl + Cl | chlorination of the aromatic ring | -102 |
| CC(C)c1cc(C#N)oc1C#N + O -> CC(C)c1cc(C(N)=O)oc1C#N | addition of water to the C≡N bond | -99 |
| CC(C)c1cc(C#N)oc1C#N + ClCl -> CC(CCl)c1cc(C#N)oc1C#N + Cl | chlorination of a saturated carbon | -116 |
| CC(C)c1cc(C#N)oc1C#N + O[N+](=O)[O-] -> CC(C)c1c(C#N)oc(C#N)c1[N+](=O)[O-] + O | nitration of the aromatic ring with nitric acid | -78 |
| CC(C)c1cc(C#N)oc1C#N + C -> C#N + Cc1cc(C(C)C)c(C#N)o1 | exchange of groups with methane | 4 |
| CC(C)c1cc(C#N)oc1C#N + ClCl -> CC(C)(Cl)c1cc(C#N)oc1C#N + Cl | chlorination of a saturated carbon | -123 |
| CC(C)c1cc(C=O)c(CO)o1 + C#N -> CC(C)c1cc(C(O)C#N)c(CO)o1 | addition of hydrogen cyanide to the carbonyl group | -40 |
| CC(C)c1cc(C=O)c(CO)o1 + ClCl -> CC(C)c1oc(CO)c(C=O)c1Cl + Cl | chlorination of the aromatic ring | -111 |
| CC(C)c1cc(C=O)c(CO)o1 + OO -> CC(C)c1cc(C(=O)O)c(CO)o1 + O | oxidation of the C(=O)-H group with hydrogen peroxide | -368 |
| CC(C)c1cc(C=O)c(CO)o1 + C -> C=O + Cc1cc(C(C)C)oc1CO | exchange of groups with methane | 61 |
| CC(C)c1cc(C=O)c(CO)o1 + O -> CC(C)c1cc(C(O)O)c(CO)o1 | hydration of the carbonyl group | -11 |
| CC(C)c1cc(C=O)c(CO)o1 + O[N+](=O)[O-] -> CC(C)c1oc(CO)c(C=O)c1[N+](=O)[O-] + O | nitration of the aromatic ring with nitric acid | -108 |
| CC(C)c1cc(C=O)c(CO)o1 + ClCl -> CC(C)c1cc(C=O)c(C(O)Cl)o1 + Cl | chlorination of a saturated carbon | -137 |
| CC(C)c1cc(CN)oc1C(C)C + ClCl -> CC(C)c1cc(C(N)Cl)oc1C(C)C + Cl | chlorination of a saturated carbon | -139 |
| CC(C)c1cc(CN)oc1C(C)C + ClCl -> CC(C)c1oc(CN)c(Cl)c1C(C)C + Cl | chlorination of the aromatic ring | -115 |
| CC(C)c1cc(CN)oc1C(C)C + O[N+](=O)[O-] -> CC(C)c1oc(CN)c([N+](=O)[O-])c1C(C)C + O | nitration of the aromatic ring with nitric acid | -117 |
| CC(C)c1cc(CN)oc1C(C)C + C -> CC + CCc1cc(CN)oc1C(C)C | exchange of groups with methane | 18 |
| CC(C)c1cc(CN)oc1C(C)C + ClCl -> CC(C)c1oc(CN)cc1C(C)CCl + Cl | chlorination of a saturated carbon | -122 |
| CC(C)c1cc(CN)oc1C(C)C + C -> CCC + Cc1oc(CN)cc1C(C)C | exchange of groups with methane | 16 |
| CC(C)c1cc(F)c(Cl)o1 + ClCl -> CC(CCl)c1cc(F)c(Cl)o1 + Cl | chlorination of a saturated carbon | -118 |
| CC(C)c1cc(F)c(Cl)o1 + ClCl -> CC(C)(Cl)c1cc(F)c(Cl)o1 + Cl | chlorination of a saturated carbon | -127 |
| CC(C)c1cc(F)c(Cl)o1 + ClCl -> CC(C)c1oc(Cl)c(F)c1Cl + Cl | chlorination of the aromatic ring | -104 |
| CC(C)c1cc(F)c(Cl)o1 + O[N+](=O)[O-] -> CC(C)c1oc(Cl)c(F)c1[N+](=O)[O-] + O | nitration of the aromatic ring with nitric acid | -96 |
| CC(C)c1cc(F)c(Cl)o1 + C -> CC + CCc1cc(F)c(Cl)o1 | exchange of groups with methane | 17 |
| CC(C)c1cc(N(C)C)c(C(C)C)o1 + ClCl -> CC(C)c1cc(N(C)C)c(C(C)CCl)o1 + Cl | chlorination of a saturated carbon | -123 |
| CC(C)c1cc(N(C)C)c(C(C)C)o1 + C -> CC + CCc1oc(C(C)C)cc1N(C)C | exchange of groups with methane | 18 |
| CC(C)c1cc(N(C)C)c(C(C)C)o1 + ClCl -> CC(C)c1oc(C(C)CCl)cc1N(C)C + Cl | chlorination of a saturated carbon | -120 |
| CC(C)c1cc(N(C)C)c(C(C)C)o1 + C -> CCC + Cc1oc(C(C)C)cc1N(C)C | exchange of groups with methane | 16 |
| CC(C)c1cc(N(C)C)c(C(C)C)o1 + ClCl -> CC(C)c1oc(C(C)C)c(N(C)C)c1Cl + Cl | chlorination of the aromatic ring | -114 |
| CC(C)c1cc(N(C)C)c(C(C)C)o1 + O[N+](=O)[O-] -> CC(C)c1oc(C(C)C)c([N+](=O)[O-])c1N(C)C + O | nitration of the aromatic ring with nitric acid | -117 |